**Acidities (calculated, gas phase, 298.15 K, ±2 kJ/mol)**

C=Cc1nc2ccc(C(C)C)cc2[nH]1:

ion formed: atom; deprotonation enthalpy (kJ/mol)
C=Cc1nc2ccc(C(C)C)cc2[n-]1: N; 1417.4

SCCc1cccc(S)c1:

[S-]c1cccc(CCS)c1: S; 1408.7
[S-]CCc1cccc(S)c1: S; 1458.9

COC(=O)CC(O)S:

COC(=O)CC(O)[S-]: S; 1428.8
COC(=O)[CH-]C(O)S: C; 1483.6

CC1CCN(CN)CC1:

CC1CCN(C[NH-])CC1: N; 1633.8

OCCC1CCC(F)CC1:

[O-]CCC1CCC(F)CC1: O; 1551.2